Acidities, computed (gas phase, 298.15 K, machine-learned potential, ±0.4 kcal/mol):

C#CC1COO1:

{"ion_formed": "[C-]#CC1COO1", "atom": "C", "deprotonation_enthalpy_kcal_per_mol": 365.6}

C#CCC1COO1:

{"ion_formed": "[C-]#CCC1COO1", "atom": "C", "deprotonation_enthalpy_kcal_per_mol": 370.5}